Bond dissociation enthalpy by substituent, calculated (gas phase, 298.15 K, ±2 kJ/mol):

substituent	molecule	product	bond dissociation enthalpy (kJ/mol)
aminomethyl	NCCC=C=O	[CH2]CN + [CH]=C=O	389.2
formyl	O=C=CCC=O	[CH]=C=O + [CH2]C=O	353.2
chloro	O=C=CCCl	[CH]=C=O + [CH2]Cl	377.5
nitro	O=C=CC[N+](=O)[O-]	[CH]=C=O + [CH2][N+](=O)[O-]	382.4
phenoxy	O=C=CCOc1ccccc1	[CH]=C=O + [CH2]Oc1ccccc1	377.0
hydroxy	O=C=CCO	[CH]=C=O + [CH2]O	376.1
methylsulfinyl	CS(=O)CC=C=O	[CH2]S(C)=O + [CH]=C=O	387.7
cyanomethyl	N#CCCC=C=O	[CH2]CC#N + [CH]=C=O	388.7
methoxymethyl	COCCC=C=O	[CH2]COC + [CH]=C=O	389.8
dimethylamino	CN(C)CC=C=O	[CH2]N(C)C + [CH]=C=O	354.1
vinyl	C=CCC=C=O	[CH2]C=C + [CH]=C=O	323.1
silyl	O=C=CC[SiH3]	[CH]=C=O + [CH2][SiH3]	371.7
2-thienyl	O=C=CCc1cccs1	[CH]=C=O + [CH2]c1cccs1	321.1
dimethylphosphino	CP(C)CC=C=O	[CH2]P(C)C + [CH]=C=O	365.0
cyclopropyl	O=C=CCC1CC1	[CH]=C=O + [CH2]C1CC1	373.7
4-cyanophenyl	N#Cc1ccc(CC=C=O)cc1	[CH2]c1ccc(C#N)cc1 + [CH]=C=O	329.3
hydroxymethyl	O=C=CCCO	[CH]=C=O + [CH2]CO	390.4
4-methoxyphenyl	COc1ccc(CC=C=O)cc1	[CH2]c1ccc(OC)cc1 + [CH]=C=O	331.3
acetyl	CC(=O)CC=C=O	[CH2]C(C)=O + [CH]=C=O	365.1
acetamido	CC(=O)NCC=C=O	[CH2]NC(C)=O + [CH]=C=O	359.5
cyano	N#CCC=C=O	[CH2]C#N + [CH]=C=O	346.4
phenyl	O=C=CCc1ccccc1	[CH]=C=O + [CH2]c1ccccc1	332.6
4-fluorophenyl	O=C=CCc1ccc(F)cc1	[CH]=C=O + [CH2]c1ccc(F)cc1	332.9
difluoromethyl	O=C=CCC(F)F	[CH]=C=O + [CH2]C(F)F	394.2
ethynyl	C#CCC=C=O	C#C[CH2] + [CH]=C=O	331.4
mercapto	O=C=CCS	[CH]=C=O + [CH2]S	357.0
methylthio	CSCC=C=O	[CH2]SC + [CH]=C=O	354.9
trimethylsilyl	C[Si](C)(C)CC=C=O	[CH2][Si](C)(C)C + [CH]=C=O	375.1
2-furyl	O=C=CCc1ccco1	[CH]=C=O + [CH2]c1ccco1	317.7
methoxycarbonyl	COC(=O)CC=C=O	[CH2]C(=O)OC + [CH]=C=O	365.4
cyclobutyl	O=C=CCC1CCC1	[CH]=C=O + [CH2]C1CCC1	382.6
fluoromethyl	O=C=CCCF	[CH]=C=O + [CH2]CF	388.3
fluoro	O=C=CCF	[CH]=C=O + [CH2]F	396.0
amino	NCC=C=O	[CH2]N + [CH]=C=O	356.8
propargyl	C#CCCC=C=O	C#CC[CH2] + [CH]=C=O	389.0
H	CC=C=O	[CH3] + [CH]=C=O	385.8
carbamoyl	NC(=O)CC=C=O	[CH2]C(N)=O + [CH]=C=O	366.8
isopropenyl	C=C(C)CC=C=O	[CH2]C(=C)C + [CH]=C=O	330.5
carboxymethyl	O=C=CCCC(=O)O	[CH]=C=O + [CH2]CC(=O)O	387.1
2-oxopropyl	CC(=O)CCC=C=O	[CH2]CC(C)=O + [CH]=C=O	387.4

substituent	molecule	product	bond dissociation enthalpy (kJ/mol)
benzyl	CS(=O)(=O)C(N)C(=O)NCCc1ccccc1	CS(=O)(=O)[CH]N + O=[C]NCCc1ccccc1	335.4
cyano	CS(=O)(=O)C(N)C(=O)NCC#N	CS(=O)(=O)[CH]N + N#CCN[C]=O	340.6
hydroxy	CS(=O)(=O)C(N)C(=O)NCO	CS(=O)(=O)[CH]N + O=[C]NCO	335.4
methylsulfonyl	CS(=O)(=O)CNC(=O)C(N)S(C)(=O)=O	CS(=O)(=O)CN[C]=O + CS(=O)(=O)[CH]N	342.3
chloro	CS(=O)(=O)C(N)C(=O)NCCl	CS(=O)(=O)[CH]N + O=[C]NCCl	335.1
isopropyl	CC(C)CNC(=O)C(N)S(C)(=O)=O	CC(C)CN[C]=O + CS(=O)(=O)[CH]N	335.6
dimethylamino	CN(C)CNC(=O)C(N)S(C)(=O)=O	CN(C)CN[C]=O + CS(=O)(=O)[CH]N	332.9
tert-butyl	CC(C)(C)CNC(=O)C(N)S(C)(=O)=O	CC(C)(C)CN[C]=O + CS(=O)(=O)[CH]N	336.3
carbamoyl	CS(=O)(=O)C(N)C(=O)NCC(N)=O	CS(=O)(=O)[CH]N + NC(=O)CN[C]=O	338.8
cyclopropyl	CS(=O)(=O)C(N)C(=O)NCC1CC1	CS(=O)(=O)[CH]N + O=[C]NCC1CC1	332.9
formyl	CS(=O)(=O)C(N)C(=O)NCC=O	CS(=O)(=O)[CH]N + O=[C]NCC=O	339.1
ethyl	CCCNC(=O)C(N)S(C)(=O)=O	CCCN[C]=O + CS(=O)(=O)[CH]N	335.1
phenyl	CS(=O)(=O)C(N)C(=O)NCc1ccccc1	CS(=O)(=O)[CH]N + O=[C]NCc1ccccc1	336.3
acetamido	CC(=O)NCNC(=O)C(N)S(C)(=O)=O	CC(=O)NCN[C]=O + CS(=O)(=O)[CH]N	336.7
mercapto	CS(=O)(=O)C(N)C(=O)NCS	CS(=O)(=O)[CH]N + O=[C]NCS	337.2
acetyl	CC(=O)CNC(=O)C(N)S(C)(=O)=O	CC(=O)CN[C]=O + CS(=O)(=O)[CH]N	333.2
aminomethyl	CS(=O)(=O)C(N)C(=O)NCCN	CS(=O)(=O)[CH]N + NCCN[C]=O	331.6
methoxycarbonyl	COC(=O)CNC(=O)C(N)S(C)(=O)=O	COC(=O)CN[C]=O + CS(=O)(=O)[CH]N	341.6
trifluoromethyl	CS(=O)(=O)C(N)C(=O)NCC(F)(F)F	CS(=O)(=O)[CH]N + O=[C]NCC(F)(F)F	334.3
H	CNC(=O)C(N)S(C)(=O)=O	CN[C]=O + CS(=O)(=O)[CH]N	333.2
methylthio	CSCNC(=O)C(N)S(C)(=O)=O	CSCN[C]=O + CS(=O)(=O)[CH]N	336.0
methyl	CCNC(=O)C(N)S(C)(=O)=O	CCN[C]=O + CS(=O)(=O)[CH]N	333.3
ethynyl	C#CCNC(=O)C(N)S(C)(=O)=O	C#CCN[C]=O + CS(=O)(=O)[CH]N	335.3
acetoxy	CC(=O)OCNC(=O)C(N)S(C)(=O)=O	CC(=O)OCN[C]=O + CS(=O)(=O)[CH]N	326.1
nitro	CS(=O)(=O)C(N)C(=O)NC[N+](=O)[O-]	CS(=O)(=O)[CH]N + O=[C]NC[N+](=O)[O-]	348.4
amino	CS(=O)(=O)C(N)C(=O)NCN	CS(=O)(=O)[CH]N + NCN[C]=O	332.5
bromo	CS(=O)(=O)C(N)C(=O)NCBr	CS(=O)(=O)[CH]N + O=[C]NCBr	341.9
carboxy	CS(=O)(=O)C(N)C(=O)NCC(=O)O	CS(=O)(=O)[CH]N + O=[C]NCC(=O)O	341.6
fluoro	CS(=O)(=O)C(N)C(=O)NCF	CS(=O)(=O)[CH]N + O=[C]NCF	332.0
hydroxymethyl	CS(=O)(=O)C(N)C(=O)NCCO	CS(=O)(=O)[CH]N + O=[C]NCCO	338.2
vinyl	C=CCNC(=O)C(N)S(C)(=O)=O	C=CCN[C]=O + CS(=O)(=O)[CH]N	334.9
methoxy	COCNC(=O)C(N)S(C)(=O)=O	COCN[C]=O + CS(=O)(=O)[CH]N	332.8

substituent	molecule	product	bond dissociation enthalpy (kJ/mol)
bromo	NCNC(=O)c1cccc(Br)c1	NCNC(=O)c1[c]ccc(Br)c1 + [H]	467.0
nitro	NCNC(=O)c1cccc([N+](=O)[O-])c1	NCNC(=O)c1[c]ccc([N+](=O)[O-])c1 + [H]	469.8
carboxy	NCNC(=O)c1cccc(C(=O)O)c1	NCNC(=O)c1[c]ccc(C(=O)O)c1 + [H]	473.3
cyano	N#Cc1cccc(C(=O)NCN)c1	N#Cc1cc[c]c(C(=O)NCN)c1 + [H]	467.0
fluoro	NCNC(=O)c1cccc(F)c1	NCNC(=O)c1[c]ccc(F)c1 + [H]	467.5
dimethylamino	CN(C)c1cccc(C(=O)NCN)c1	CN(C)c1cc[c]c(C(=O)NCN)c1 + [H]	467.5
formyl	NCNC(=O)c1cccc(C=O)c1	NCNC(=O)c1[c]ccc(C=O)c1 + [H]	477.6
acetamido	CC(=O)Nc1cccc(C(=O)NCN)c1	CC(=O)Nc1cc[c]c(C(=O)NCN)c1 + [H]	467.6
ethynyl	C#Cc1cccc(C(=O)NCN)c1	C#Cc1cc[c]c(C(=O)NCN)c1 + [H]	474.3
methoxycarbonyl	COC(=O)c1cccc(C(=O)NCN)c1	COC(=O)c1cc[c]c(C(=O)NCN)c1 + [H]	466.6
chloro	NCNC(=O)c1cccc(Cl)c1	NCNC(=O)c1[c]ccc(Cl)c1 + [H]	475.1
aminomethyl	NCNC(=O)c1cccc(CN)c1	NCNC(=O)c1[c]ccc(CN)c1 + [H]	463.4
amino	NCNC(=O)c1cccc(N)c1	NCNC(=O)c1[c]ccc(N)c1 + [H]	468.1
carbamoyl	NCNC(=O)c1cccc(C(N)=O)c1	NCNC(=O)c1[c]ccc(C(N)=O)c1 + [H]	464.9
methylsulfonyl	CS(=O)(=O)c1cccc(C(=O)NCN)c1	CS(=O)(=O)c1cc[c]c(C(=O)NCN)c1 + [H]	468.9
acetoxy	CC(=O)Oc1cccc(C(=O)NCN)c1	CC(=O)Oc1cc[c]c(C(=O)NCN)c1 + [H]	469.0
isopropyl	CC(C)c1cccc(C(=O)NCN)c1	CC(C)c1cc[c]c(C(=O)NCN)c1 + [H]	464.3
benzyl	NCNC(=O)c1cccc(Cc2ccccc2)c1	NCNC(=O)c1[c]ccc(Cc2ccccc2)c1 + [H]	464.4
phenyl	NCNC(=O)c1cccc(-c2ccccc2)c1	NCNC(=O)c1[c]ccc(-c2ccccc2)c1 + [H]	464.9
ethyl	CCc1cccc(C(=O)NCN)c1	CCc1cc[c]c(C(=O)NCN)c1 + [H]	464.4
methoxy	COc1cccc(C(=O)NCN)c1	COc1cc[c]c(C(=O)NCN)c1 + [H]	467.7
H	NCNC(=O)c1ccccc1	NCNC(=O)c1[c]cccc1 + [H]	463.2
methyl	Cc1cccc(C(=O)NCN)c1	Cc1cc[c]c(C(=O)NCN)c1 + [H]	464.7
hydroxy	NCNC(=O)c1cccc(O)c1	NCNC(=O)c1[c]ccc(O)c1 + [H]	468.0
hydroxymethyl	NCNC(=O)c1cccc(CO)c1	NCNC(=O)c1[c]ccc(CO)c1 + [H]	464.7
mercapto	NCNC(=O)c1cccc(S)c1	NCNC(=O)c1[c]ccc(S)c1 + [H]	466.6
cyclopropyl	NCNC(=O)c1cccc(C2CC2)c1	NCNC(=O)c1[c]ccc(C2CC2)c1 + [H]	467.6
tert-butyl	CC(C)(C)c1cccc(C(=O)NCN)c1	CC(C)(C)c1cc[c]c(C(=O)NCN)c1 + [H]	464.5
methylthio	CSc1cccc(C(=O)NCN)c1	CSc1cc[c]c(C(=O)NCN)c1 + [H]	465.9
vinyl	C=Cc1cccc(C(=O)NCN)c1	C=Cc1cc[c]c(C(=O)NCN)c1 + [H]	465.0
trifluoromethyl	NCNC(=O)c1cccc(C(F)(F)F)c1	NCNC(=O)c1[c]ccc(C(F)(F)F)c1 + [H]	466.8
acetyl	CC(=O)c1cccc(C(=O)NCN)c1	CC(=O)c1cc[c]c(C(=O)NCN)c1 + [H]	465.0